Enthalpies of isomers, calculated (gas phase, 298.15 K):

C13H13F2N (±3 kJ/mol)

isomer: relative enthalpy (kJ/mol)
N#Cc1ccc([C@@H]2CC[C@H](C(F)F)C2)cc1: 41
Nc1ccc([C@H]2C=C[C@H](C(F)F)C=C2)cc1: 105
FC(F)(CCc1ccc[nH]1)c1ccccc1: 38
Nc1ccc(/C=C/C=C/C=C/C(F)F)cc1: 151
CCc1c(N)cc(C(F)F)c2ccccc12: 0

C6H8F3NO2 (±0.9 kJ/mol)

COC(=O)C/C=N\CC(F)(F)F: 14
COC(=O)C/C=N/CC(F)(F)F: 0

C11H11F4NO2S (±1.2 kJ/mol)

CC(=O)N[C@@H]1c2scc(OC(F)(F)F)c2CC[C@H]1F: 5
CC(=O)N[C@@H]1c2scc(OC(F)(F)F)c2CC[C@@H]1F: 0

C4H4F5N (±0.8 kJ/mol)

FC(F)/C=N\CC(F)(F)F: 18
FC(F)/C=N/CC(F)(F)F: 0